Relaxed molecules, calculated positions (Å). Atoms in the order of the SMILES, hydrogens last

{"atoms": ["F", "C", "F", "F", "C", "C", "C", "C", "C", "C", "C", "C", "C", "C", "Si", "C", "C", "H", "H", "H", "H", "H", "H", "H", "H", "H", "H", "H", "H", "H", "H", "H"],
 "positions": [[0.6, -1.198, 5.133], [0.511, -0.01, 4.514], [-0.622, 0.559, 4.942], [1.526, 0.736, 4.963], [0.533, -0.158, 3.024], [-0.635, -0.508, 2.355], [-0.614, -0.693, 0.979], [0.565, -0.519, 0.252], [0.596, -0.643, -1.259], [-0.225, -1.81, -1.738], [-1.335, -1.696, -2.469], [-1.931, -0.38, -2.877], [-1.351, 0.774, -2.067], [0.176, 0.663, -1.977], [0.916, 2.242, -1.274], [1.73, -0.187, 0.944], [1.721, -0.004, 2.321], [-1.555, -0.637, 2.908], [-1.519, -0.985, 0.467], [1.638, -0.839, -1.528], [0.129, -2.796, -1.457], [-1.843, -2.596, -2.794], [-3.016, -0.418, -2.763], [-1.744, -0.214, -3.942], [-1.773, 0.767, -1.059], [-1.638, 1.726, -2.518], [0.556, 0.588, -3.005], [0.642, 3.329, -2.238], [2.379, 2.122, -1.101], [0.301, 2.594, 0.021], [2.657, -0.066, 0.398], [2.629, 0.259, 2.844]]}

Bonds of each atom but hydrogen, with their lengths:
F1: C2 1.343
C2: F1 1.343, F3 1.338, F4 1.337, C5 1.497
F3: C2 1.338
F4: C2 1.337
C5: C2 1.497, C6 1.391, C17 1.389
C6: C5 1.391, C7 1.389, H18 1.081
C7: C6 1.389, C8 1.396, H19 1.080
C8: C7 1.396, C9 1.516, C16 1.395
C9: C8 1.516, C10 1.505, C14 1.548, H20 1.094
C10: C9 1.505, C11 1.334, H21 1.085
C11: C10 1.334, C12 1.501, H22 1.083
C12: C11 1.501, C13 1.525, H23 1.092, H24 1.094
C13: C12 1.525, C14 1.534, H25 1.093, H26 1.092
C14: C9 1.548, C13 1.534, Si15 1.880, H27 1.099
Si15: C14 1.880, H28 1.478, H29 1.478, H30 1.476
C16: C8 1.395, C17 1.389, H31 1.083
C17: C5 1.389, C16 1.389, H32 1.080

Double bond: C10=C11
Aromatic bonds: C5:C6, C5:C17, C6:C7, C7:C8, C8:C16, C16:C17

SMILES: FC(F)(F)c1ccc([C@H]2C=CCC[C@H]2[SiH3])cc1

{"atoms": ["C", "C", "C", "C", "O", "C", "C", "C", "O", "C", "C", "C", "C", "O", "C", "C", "C", "H", "H", "H", "H", "H", "H", "H", "H", "H", "H", "H", "H", "H", "H"],
 "positions": [[-0.523, 6.26, 2.598], [-1.064, 4.991, 2.121], [-1.521, 3.949, 1.722], [-2.029, 2.657, 1.241], [-2.182, 1.724, 2.296], [-1.154, 2.15, 0.126], [-0.634, 0.923, 0.089], [0.23, 0.513, -1.052], [0.635, 1.334, -1.857], [0.598, -0.922, -1.187], [-0.012, -1.937, -0.457], [0.345, -3.272, -0.637], [1.338, -3.594, -1.559], [1.768, -4.853, -1.809], [1.158, -5.901, -1.079], [1.96, -2.581, -2.3], [1.587, -1.268, -2.118], [-0.121, 6.837, 1.768], [0.279, 6.089, 3.313], [-1.297, 6.85, 3.085], [-3.035, 2.806, 0.842], [-1.41, 1.801, 2.861], [-0.95, 2.838, -0.686], [-0.842, 0.229, 0.889], [-0.792, -1.711, 0.255], [-0.153, -4.036, -0.062], [1.632, -6.815, -1.418], [1.323, -5.78, -0.007], [0.087, -5.948, -1.279], [2.727, -2.858, -3.008], [2.052, -0.477, -2.689]]}

Bonds of each atom but hydrogen, with their lengths:
C1: C2 1.460, H18 1.088, H19 1.088, H20 1.088
C2: C1 1.460, C3 1.206
C3: C2 1.206, C4 1.469
C4: C3 1.469, O5 1.417, C6 1.505, H21 1.092
O5: C4 1.417, H22 0.960
C6: C4 1.505, C7 1.333, H23 1.084
C7: C6 1.333, C8 1.489, H24 1.079
C8: C7 1.489, O9 1.219, C10 1.488
O9: C8 1.219
C10: C8 1.488, C11 1.391, C17 1.402
C11: C10 1.391, C12 1.394, H25 1.080
C12: C11 1.394, C13 1.393, H26 1.078
C13: C12 1.393, O14 1.354, C16 1.401
O14: C13 1.354, C15 1.415
C15: O14 1.415, H27 1.084, H28 1.091, H29 1.091
C16: C13 1.401, C17 1.377, H30 1.080
C17: C10 1.402, C16 1.377, H31 1.081

Double bonds: C6=C7, C8=O9
Triple bond: C2#C3
Aromatic bonds: C10:C11, C10:C17, C11:C12, C12:C13, C13:C16, C16:C17

SMILES: CC#C[C@H](O)/C=C/C(=O)c1ccc(OC)cc1